**Computed conformers of C#Cc1noc(NC[C@@H]([C@@H]2CCCS2)S(N)(=O)=O)n1 (gas phase, atoms numbered as in the SMILES, hydrogens last, ±0.1 kcal/mol)**

conformer	shape	ΔE (kcal/mol)
1	O5-C6-N7-C8 -170°; C6-N7-C8-C9 114°; N7-C8-C9-C10 -66°; C8-C9-C10-C11 65°; C8-C9-S15-N16 65°; hydrogen bond N7-H···O17 2.08 Å	0.00
2	O5-C6-N7-C8 171°; C6-N7-C8-C9 155°; N7-C8-C9-C10 -70°; C8-C9-C10-C11 51°; C8-C9-S15-N16 60°; hydrogen bond N7-H···O17 2.04 Å	0.25
3	O5-C6-N7-C8 22°; C6-N7-C8-C9 107°; N7-C8-C9-C10 -61°; C8-C9-C10-C11 70°; C8-C9-S15-N16 65°; hydrogen bond N7-H···O18 2.12 Å	0.29
4	O5-C6-N7-C8 170°; C6-N7-C8-C9 155°; N7-C8-C9-C10 -70°; C8-C9-C10-C11 48°; C8-C9-S15-N16 172°; hydrogen bond N7-H···O18 2.20 Å	0.70
5	O5-C6-N7-C8 -166°; C6-N7-C8-C9 94°; N7-C8-C9-C10 81°; C8-C9-C10-C11 52°; C8-C9-S15-N16 69°	1.00